**Geometry (calculated, isolated molecules, Å, at the energy minimum)**

O=C(/C=C/c1ccc(F)cc1)Cc1ccccc1, C16H13FO:

31
C16H13FO
C 3.9600 0.2070 -0.2289
C -3.4533 -3.5202 0.3490
C -2.1268 -3.3931 -0.0325
C 1.0722 2.4627 -1.2718
H 1.1943 3.5442 -1.2901
H 0.0569 0.0092 -0.9395
C 4.1176 0.5611 1.1054
H 4.8783 0.0853 1.7076
C -2.3881 -0.9830 0.0215
C -1.6010 -2.1216 -0.1941
H -4.3345 -0.2866 0.5892
H -1.5299 -4.2786 -0.1906
C -0.6757 0.7356 -0.6116
C -0.3040 2.1675 -0.7033
H -2.5411 1.1804 0.1619
H 1.6730 2.9015 1.3235
H 2.8630 0.5473 -2.0427
H -5.2905 -2.5689 0.8788
C 2.9805 0.8231 -1.0023
C -4.2637 -2.4252 0.5780
H 4.5992 -0.5451 -0.6696
C 2.3160 2.1472 0.8877
H -0.5641 -2.0161 -0.4797
H 3.4091 1.8137 2.6996
C -1.8768 0.3757 -0.1364
H 1.1102 2.0920 -2.2984
C 2.1522 1.7997 -0.4546
F -3.9633 -4.7506 0.5060
C -3.7185 -1.1581 0.4133
C 3.2922 1.5337 1.6623
O -1.0436 3.0602 -0.3377

Rotational constants (GHz): 0.745, 0.179, 0.155

C=CCc1ccc(SC)s1, C8H10S2:

20
C8H10S2
H -2.4156 1.7316 -0.2076
S 3.1550 -0.8937 1.0439
H -2.8097 -0.5477 -2.8283
H -2.0341 0.5185 -4.1239
H -0.7478 2.1322 1.6645
C 1.0944 0.9022 1.6426
C -1.9108 0.8743 -0.6583
C -0.6164 0.6848 0.0769
H -2.5577 0.0061 -0.5162
C -2.2113 0.3190 -3.0774
H 2.1257 -2.3230 2.6941
H 1.9823 -3.0049 1.0523
H 1.6181 1.2978 2.4994
S 0.5413 -0.4808 -0.4377
H -1.1048 1.9625 -2.3996
C -1.7123 1.1067 -2.1271
C -0.1745 1.3508 1.1874
C 2.6316 -2.4769 1.7451
H 3.5374 -3.0582 1.9035
C 1.6092 -0.1012 0.8664

Rotational constants (GHz): 2.354, 0.512, 0.455